# Bond dissociation enthalpy by substituent, calculated (isolated molecules, 298.15 K, ±2 kJ/mol)

{"substituent": "amino", "molecule": "NCC(CO)C(F)(F)F", "product": "NCC([CH]O)C(F)(F)F + [H]", "bond_dissociation_enthalpy_kj_per_mol": 389.3}
{"substituent": "2-hydroxyethyl", "molecule": "OCCCC(CO)C(F)(F)F", "product": "O[CH]C(CCCO)C(F)(F)F + [H]", "bond_dissociation_enthalpy_kj_per_mol": 390.8}
{"substituent": "benzyl", "molecule": "OCC(CCc1ccccc1)C(F)(F)F", "product": "O[CH]C(CCc1ccccc1)C(F)(F)F + [H]", "bond_dissociation_enthalpy_kj_per_mol": 396.4}
{"substituent": "H", "molecule": "CC(CO)C(F)(F)F", "product": "CC([CH]O)C(F)(F)F + [H]", "bond_dissociation_enthalpy_kj_per_mol": 398.8}
{"substituent": "trifluoromethoxy", "molecule": "OCC(COC(F)(F)F)C(F)(F)F", "product": "O[CH]C(COC(F)(F)F)C(F)(F)F + [H]", "bond_dissociation_enthalpy_kj_per_mol": 401.1}
{"substituent": "4-aminophenyl", "molecule": "Nc1ccc(CC(CO)C(F)(F)F)cc1", "product": "Nc1ccc(CC([CH]O)C(F)(F)F)cc1 + [H]", "bond_dissociation_enthalpy_kj_per_mol": 401.2}